# Geometry and vibrations, computed (isolated molecules, Å, at the energy minimum)

## N#C[C@H]1C[C@@H](CN)CCC1=O, C8H12N2O

23
N#C[C@H]1C[C@@H](CN)CCC1=O C8H12N2O
H -1.405 1.471 -0.974
C -1.158 -1.281 -1.313
H 3.459 1.011 1.431
H 0.138 1.671 0.967
N 2.675 1.095 0.799
H 2.713 -0.883 -0.038
N -3.298 2.232 1.402
H 1.897 -0.694 1.509
C 2.072 -0.210 0.545
C -1.598 0.891 -0.066
H 0.025 -2.018 0.330
H -0.989 -0.759 -2.260
C 0.740 -0.059 -0.177
H 0.885 -1.958 -1.199
H -1.610 -2.246 -1.530
H 3.037 1.487 -0.060
C -2.143 -0.468 -0.509
O -3.245 -0.857 -0.214
H -0.455 0.143 1.600
H 0.918 0.520 -1.093
C -0.264 0.703 0.680
C 0.174 -1.418 -0.572
C -2.568 1.626 0.742

Harmonic vibrations (cm^-1): 58, 101, 108, 130, 173, 198, 233, 261, 337, 373, 390, 422, 464, 505, 532, 597, 704, 758, 825, 853, 885, 915, 940, 982, 1020, 1045, 1063, 1094, 1097, 1125, 1149, 1160, 1193, 1259, 1273, 1287, 1307, 1334, 1339, 1349, 1381, 1394, 1406, 1430, 1478, 1496, 1510, 1517, 1663, 1791, 2302, 2982, 2986, 3025, 3031, 3033, 3044, 3063, 3084, 3125, 3125, 3510, 3597
Zero-point energy: 122.7 kcal/mol
Entropy at 298.15 K (vibrations below 60 cm^-1 counted as 60): 429.2 J/(mol K)
Rotational constants (GHz): 1.658, 0.775, 0.557

## N#C[C@H]1C[C@H](CO)CCC1=O, C8H11NO2

22
N#C[C@H]1C[C@H](CO)CCC1=O C8H11NO2
H 2.757 0.549 0.303
H -1.745 -1.482 -0.157
C 1.848 0.170 -0.161
H -2.695 1.874 1.747
H 0.586 1.048 1.336
H -2.781 0.799 -0.310
H 0.413 -2.018 -1.229
N 2.115 0.195 -2.768
C -0.831 -1.039 0.241
O 2.438 -1.791 1.072
H 0.301 -2.910 0.299
C 1.646 -1.274 0.322
C -1.869 1.250 0.092
H -1.753 2.244 -0.350
C 0.367 -1.917 -0.140
H -0.632 0.365 -1.370
H 0.739 2.026 -0.120
H -0.933 -1.013 1.327
C 0.620 1.006 0.247
O -1.937 1.338 1.510
C 2.020 0.188 -1.615
C -0.675 0.390 -0.276

Harmonic vibrations (cm^-1): 67, 90, 101, 136, 177, 215, 246, 283, 318, 370, 399, 434, 466, 551, 591, 635, 745, 753, 814, 868, 920, 944, 968, 988, 1025, 1038, 1103, 1128, 1136, 1158, 1183, 1214, 1246, 1267, 1280, 1292, 1329, 1337, 1347, 1363, 1403, 1417, 1454, 1482, 1495, 1510, 1526, 1789, 2287, 3004, 3022, 3039, 3047, 3049, 3055, 3098, 3100, 3109, 3129, 3863
Zero-point energy: 114.9 kcal/mol
Entropy at 298.15 K (vibrations below 60 cm^-1 counted as 60): 424.8 J/(mol K)
Rotational constants (GHz): 1.611, 0.833, 0.686